Distorted molecules, calculated positions (bohr), displacements from the relaxed shape (bohr), forces (hartree/bohr, ±0.00018) and work on the way back, half of force times distance (hartree). Atoms in the order of the SMILES, hydrogens last

# CS(=O)(=O)CC=C=CB(O)O

| atom | x (bohr) | y (bohr) | z (bohr) | dx (bohr) | dy (bohr) | dz (bohr) | Fx (hartree/bohr) | Fy (hartree/bohr) | Fz (hartree/bohr) | work (hartree) |
| --- | --- | --- | --- | --- | --- | --- | --- | --- | --- | --- |
| C1 | -4.605 | 2.094 | 0.016 | 0.061 | -0.030 | -0.158 | -0.0396 | -0.0047 | 0.0865 | 0.0080 |
| S2 | -2.807 | 0.635 | -2.280 | 0.151 | -0.082 | 0.039 | -0.0751 | 0.0137 | -0.0889 | 0.0080 |
| O3 | -4.525 | 0.493 | -4.501 | 0.036 | -0.064 | -0.009 | 0.0308 | -0.0029 | 0.0392 | -0.0005 |
| O4 | -0.524 | 1.972 | -2.692 | 0.050 | -0.042 | -0.178 | 0.0293 | 0.0062 | 0.0121 | 0.0005 |
| C5 | -2.331 | -2.455 | -1.339 | 0.018 | -0.027 | -0.096 | -0.0152 | -0.0183 | 0.0499 | 0.0023 |
| C6 | -0.857 | -2.471 | 1.165 | 0.034 | -0.014 | -0.019 | -0.0644 | -0.0064 | 0.0292 | 0.0013 |
| C7 | 1.549 | -2.304 | 1.201 | -0.034 | 0.029 | -0.021 | 0.0752 | 0.0100 | -0.0007 | 0.0011 |
| C8 | 4.070 | -1.990 | 1.115 | 0.037 | 0.048 | -0.092 | -0.0301 | -0.0342 | 0.0168 | 0.0022 |
| B9 | 5.301 | 0.619 | 1.275 | 0.068 | -0.059 | 0.166 | 0.0021 | 0.0379 | -0.0264 | 0.0032 |
| O10 | 7.769 | 1.029 | 1.888 | 0.137 | 0.113 | -0.125 | -0.0492 | -0.1823 | 0.0153 | 0.0146 |
| O11 | 4.023 | 2.725 | 0.432 | 0.006 | -0.007 | 0.236 | -0.0057 | -0.0075 | -0.0005 | 0.0000 |
| H12 | -6.596 | 0.987 | 0.442 | -0.181 | -0.102 | -0.021 | 0.0542 | 0.0248 | -0.0172 | 0.0060 |
| H13 | -5.117 | 4.100 | -0.414 | -0.052 | 0.056 | 0.028 | 0.0107 | -0.0208 | -0.0065 | 0.0010 |
| H14 | -3.518 | 2.122 | 1.984 | -0.018 | -0.021 | 0.121 | -0.0203 | -0.0007 | -0.0429 | 0.0024 |
| H15 | -1.276 | -3.339 | -2.826 | 0.010 | -0.091 | -0.020 | 0.0022 | -0.0044 | -0.0092 | -0.0003 |
| H16 | -4.257 | -3.347 | -1.034 | -0.084 | 0.020 | 0.076 | 0.0244 | 0.0108 | -0.0104 | 0.0013 |
| H17 | -2.004 | -2.508 | 3.088 | -0.069 | -0.044 | 0.144 | 0.0249 | 0.0002 | -0.0445 | 0.0041 |
| H18 | 5.202 | -3.724 | 1.303 | -0.032 | -0.028 | -0.014 | -0.0043 | 0.0072 | -0.0039 | 0.0000 |
| H19 | 8.173 | 2.571 | 1.849 | -0.053 | -0.049 | 0.006 | 0.0441 | 0.1699 | -0.0065 | 0.0054 |
| H20 | 2.514 | 2.382 | -0.570 | 0.102 | -0.022 | 0.045 | 0.0060 | 0.0017 | 0.0084 | -0.0005 |

Sum of the work: 0.0600 hartree. Energy above the relaxed shape: 0.0605 hartree

# CN(CC1CC1)[N+](=O)[O-]

| atom | x (bohr) | y (bohr) | z (bohr) | dx (bohr) | dy (bohr) | dz (bohr) | Fx (hartree/bohr) | Fy (hartree/bohr) | Fz (hartree/bohr) | work (hartree) |
| --- | --- | --- | --- | --- | --- | --- | --- | --- | --- | --- |
| C1 | 2.614 | -2.868 | -0.075 | -0.075 | -0.046 | 0.124 | 0.0139 | 0.0024 | -0.0967 | 0.0066 |
| N2 | 0.022 | -2.423 | -1.166 | -0.206 | 0.010 | 0.188 | 0.1480 | 0.0706 | -0.0072 | 0.0156 |
| C3 | -0.827 | 0.128 | -1.641 | -0.183 | -0.019 | 0.182 | 0.1105 | 0.0275 | -0.0927 | 0.0188 |
| C4 | -1.219 | 1.672 | 0.478 | 0.101 | 0.089 | -0.054 | -0.0658 | -0.0379 | 0.0903 | 0.0074 |
| C5 | 0.620 | 3.193 | 2.017 | -0.091 | 0.259 | 0.030 | 0.1686 | -0.1014 | 0.0298 | 0.0204 |
| C6 | -1.112 | 4.366 | 0.690 | 0.059 | -0.049 | 0.229 | -0.1307 | 0.1365 | -0.1169 | 0.0206 |
| N7 | -1.479 | -3.934 | -0.410 | 0.131 | 0.140 | 0.119 | -0.2346 | -0.1454 | 0.0354 | 0.0234 |
| O8 | -1.096 | -5.981 | 0.784 | -0.201 | 0.014 | 0.249 | 0.0226 | 0.0511 | -0.0236 | 0.0049 |
| O9 | -4.018 | -3.488 | -1.105 | -0.208 | 0.035 | -0.123 | 0.0825 | -0.0032 | 0.0229 | 0.0100 |
| H10 | 2.607 | -2.628 | 1.751 | -0.027 | -0.065 | -0.095 | -0.0085 | 0.0155 | 0.1029 | 0.0053 |
| H11 | 4.029 | -1.573 | -0.846 | 0.072 | -0.134 | 0.186 | -0.0131 | 0.0033 | -0.0059 | 0.0012 |
| H12 | 3.392 | -4.725 | -0.383 | 0.031 | -0.015 | 0.239 | -0.0124 | -0.0090 | -0.0095 | 0.0013 |
| H13 | 1.125 | 1.048 | -2.797 | 0.217 | -0.037 | 0.006 | -0.0547 | -0.0243 | 0.0253 | 0.0054 |
| H14 | -2.271 | 0.020 | -2.998 | -0.029 | -0.023 | 0.109 | -0.0213 | 0.0014 | -0.0120 | 0.0004 |
| H15 | -2.851 | 0.863 | 1.452 | 0.006 | 0.084 | -0.159 | 0.0068 | 0.0015 | 0.0121 | 0.0009 |
| H16 | 2.689 | 2.826 | 1.326 | 0.067 | -0.004 | 0.053 | -0.0379 | 0.0180 | 0.0077 | 0.0011 |
| H17 | 0.679 | 2.982 | 3.985 | 0.118 | -0.012 | -0.035 | -0.0113 | 0.0033 | 0.0241 | 0.0011 |
| H18 | -2.646 | 5.542 | 1.665 | -0.042 | 0.072 | 0.210 | 0.0205 | -0.0255 | -0.0167 | 0.0031 |
| H19 | -0.953 | 4.962 | -1.360 | -0.437 | -0.315 | -0.090 | 0.0171 | 0.0155 | 0.0305 | 0.0076 |

Sum of the work: 0.1550 hartree. Energy above the relaxed shape: 0.1505 hartree